Reaction enthalpies from bond strengths, computed (isolated molecules, 298.15 K, bond dissociation enthalpies in kcal/mol, from a machine-learned potential, ±0.5 kcal/mol)

NCCC(=O)CC(=O)O + hydrogen bromide (Br) → O=C(O)Br + CC(=O)CCN; broken C-C in NCCC(=O)CC(=O)O 85.4, Br-H in hydrogen bromide (Br) 87.2; formed C-Br in O=C(O)Br 68.8, C-H in CC(=O)CCN 96.4; ΔH 172.6 - 165.2 = 7.4 kcal/mol